Bond dissociation enthalpy by substituent, computed (gas phase, 298.15 K, machine-learned potential, ±0.6 kcal/mol)

substituent	molecule	product	bond dissociation enthalpy (kcal/mol)
trifluoromethyl	O=C(OCC1CC1)C(O)C(F)(F)F	O=[C]OCC1CC1 + O[CH]C(F)(F)F	87.7
acetoxy	CC(=O)OC(O)C(=O)OCC1CC1	CC(=O)O[CH]O + O=[C]OCC1CC1	88.4
bromo	O=C(OCC1CC1)C(O)Br	O=[C]OCC1CC1 + O[CH]Br	89.4
fluoro	O=C(OCC1CC1)C(O)F	O=[C]OCC1CC1 + O[CH]F	90.4
benzyl	O=C(OCC1CC1)C(O)Cc1ccccc1	O=[C]OCC1CC1 + O[CH]Cc1ccccc1	91.0